Computed bond dissociation enthalpies (isolated molecules, 298.15 K, machine-learned potential, ±2 kJ/mol)

**FCCCCS**

bond,radicals formed,bond dissociation enthalpy (kJ/mol)
C-S,[CH2]CCCF + [SH],313
C-C,[CH2]CCF + [CH2]S,349
S-H,FCCCC[S] + [H],363
C-C,[CH2]CF + [CH2]CS,374
C-C,[CH2]F + [CH2]CCS,385
C-H,FCCC[CH]S + [H],392
C-H,FCC[CH]CS + [H],410
C-H,F[CH]CCCS + [H],416
C-H,FC[CH]CCS + [H],419
C-F,[F] + [CH2]CCCS,474

**N#CCCCC(F)(F)F**

bond,radicals formed,bond dissociation enthalpy (kJ/mol)
C-C,[CH2]C#N + [CH2]CC(F)(F)F,348
C-C,[CH2]CC#N + [CH2]C(F)(F)F,391
C-H,N#C[CH]CCC(F)(F)F + [H],393
C-H,N#CC[CH]CC(F)(F)F + [H],421
C-C,[CH2]CCC#N + F[C](F)F,422
C-H,N#CCC[CH]C(F)(F)F + [H],429
C-C,[C]#N + [CH2]CCC(F)(F)F,504
C-F,N#CCCC[C](F)F + [F],533

**N#CCCCC1CC1**

bond,radicals formed,bond dissociation enthalpy (kJ/mol)
C-C,[CH2]C#N + [CH2]CC1CC1,352
C-C,[CH2]CC#N + [CH2]C1CC1,371
C-H,N#C[CH]CCC1CC1 + [H],391
C-H,N#CCC[CH]C1CC1 + [H],408
C-C,[CH2]CCC#N + [CH]1CC1,415
C-H,N#CC[CH]CC1CC1 + [H],420
C-H,N#CCCC[C]1CC1 + [H],444
C-H,N#CCCCC1[CH]C1 + [H],455
C-C,[C]#N + [CH2]CCC1CC1,510

**N#CCCCCC1CC1**

bond,radicals formed,bond dissociation enthalpy (kJ/mol)
C-C,[CH2]C#N + [CH2]CCC1CC1,350
C-C,[CH2]CCC#N + [CH2]C1CC1,363
C-C,[CH2]CC#N + [CH2]CC1CC1,380
C-H,N#C[CH]CCCC1CC1 + [H],390
C-H,N#CCCC[CH]C1CC1 + [H],405
C-C,[CH2]CCCC#N + [CH]1CC1,411
C-H,N#CCC[CH]CC1CC1 + [H],417
C-H,N#CC[CH]CCC1CC1 + [H],418
C-H,N#CCCCC[C]1CC1 + [H],443
C-H,N#CCCCCC1[CH]C1 + [H],457
C-C,[C]#N + [CH2]CCCC1CC1,508

**N#CCCCCCCO**

bond,radicals formed,bond dissociation enthalpy (kJ/mol)
C-C,[CH2]C#N + [CH2]CCCCO,353
C-C,[CH2]CCCCC#N + [CH2]O,364
C-C,[CH2]CCCC#N + [CH2]CO,376
C-C,[CH2]CCC#N + [CH2]CCO,377
C-C,[CH2]CC#N + [CH2]CCCO,383
C-H,N#C[CH]CCCCCO + [H],387
C-O,[CH2]CCCCCC#N + [OH],397
C-H,N#CCCCCC[CH]O + [H],398
C-H,N#CCCC[CH]CCO + [H],410
C-H,N#CCCCC[CH]CO + [H],412
C-H,N#CCC[CH]CCCO + [H],413
C-H,N#CC[CH]CCCCO + [H],414
O-H,N#CCCCCCC[O] + [H],441
C-C,[C]#N + [CH2]CCCCCO,511

**N#CCCCCCN**

bond,radicals formed,bond dissociation enthalpy (kJ/mol)
C-C,[CH2]CCCC#N + [CH2]N,342
C-C,[CH2]C#N + [CH2]CCCN,350
C-N,[CH2]CCCCC#N + [NH2],358
C-C,[CH2]CCC#N + [CH2]CN,375
C-C,[CH2]CC#N + [CH2]CCN,379
C-H,N#CCCCC[CH]N + [H],384
C-H,N#C[CH]CCCCN + [H],388
C-H,N#CCCC[CH]CN + [H],414
C-H,N#CCC[CH]CCN + [H],414
N-H,N#CCCCCC[NH] + [H],414
C-H,N#CC[CH]CCCN + [H],418
C-C,[C]#N + [CH2]CCCCN,509

**N#CCCCCS**

bond,radicals formed,bond dissociation enthalpy (kJ/mol)
C-S,[CH2]CCCC#N + [SH],312
C-C,[CH2]C#N + [CH2]CCS,349
C-C,[CH2]CCC#N + [CH2]S,350
S-H,N#CCCCC[S] + [H],364
C-C,[CH2]CC#N + [CH2]CS,376
C-H,N#C[CH]CCCS + [H],387
C-H,N#CCCC[CH]S + [H],391
C-H,N#CCC[CH]CS + [H],411
C-H,N#CC[CH]CCS + [H],421
C-C,[C]#N + [CH2]CCCS,508

**N#CCCCC[N+](=O)[O-]**

bond,radicals formed,bond dissociation enthalpy (kJ/mol)
C-N,[CH2]CCCC#N + O=[N+][O-],260
C-C,[CH2]C#N + [CH2]CC[N+](=O)[O-],351
C-C,[CH2]CCC#N + [CH2][N+](=O)[O-],381
C-C,[CH2]CC#N + [CH2]C[N+](=O)[O-],386
C-H,N#C[CH]CCC[N+](=O)[O-] + [H],390
C-H,N#CCCC[CH][N+](=O)[O-] + [H],407
C-H,N#CCC[CH]C[N+](=O)[O-] + [H],419
C-H,N#CC[CH]CC[N+](=O)[O-] + [H],419
C-C,[C]#N + [CH2]CCC[N+](=O)[O-],507